# Computed heats of reaction (gas phase, 298.15 K, ±0.7 kcal/mol)

{"reaction": "CN(C)CNS(=O)(=O)CCl + water, O -> CN(C)CNS(=O)(=O)CO + hydrogen chloride, Cl", "reaction_enthalpy_kcal_per_mol": 0.6, "delta_g_kcal_per_mol": 1.4}
{"reaction": "CN(C)CNS(=O)(=O)CN + chlorine, ClCl -> CN(CCl)CNS(=O)(=O)CN + hydrogen chloride, Cl", "reaction_enthalpy_kcal_per_mol": -32.9, "delta_g_kcal_per_mol": -32.5}
{"reaction": "CN(C)CNS(=O)(=O)CS(C)(=O)=O + chlorine, ClCl -> CN(C)CNS(=O)(=O)CS(=O)(=O)CCl + hydrogen chloride, Cl", "reaction_enthalpy_kcal_per_mol": -20.3, "delta_g_kcal_per_mol": -20.0}
{"reaction": "CN(C)CNS(C)(=O)=O + chlorine, ClCl -> CN(C)CNS(=O)(=O)CCl + hydrogen chloride, Cl", "reaction_enthalpy_kcal_per_mol": -24.8, "delta_g_kcal_per_mol": -23.8}
{"reaction": "CN(C)CS(=O)(=O)NCC(=O)O -> CNS(=O)(=O)CN(C)C + carbon dioxide, O=C=O", "reaction_enthalpy_kcal_per_mol": -6.6, "delta_g_kcal_per_mol": -18.5}
{"reaction": "CN(C)CS(=O)(=O)NCC(C)(C)C + chlorine, ClCl -> CN(C)CS(=O)(=O)NC(Cl)C(C)(C)C + hydrogen chloride, Cl", "reaction_enthalpy_kcal_per_mol": -31.7, "delta_g_kcal_per_mol": -30.7}
{"reaction": "CN(C)CS(=O)(=O)NCC1CC1 + chlorine, ClCl -> CN(CCl)CS(=O)(=O)NCC1CC1 + hydrogen chloride, Cl", "reaction_enthalpy_kcal_per_mol": -32.5, "delta_g_kcal_per_mol": -32.4}
{"reaction": "CN(C)CS(=O)(=O)NCC=O + hydrogen, [H][H] -> CN(C)CS(=O)(=O)NCCO", "reaction_enthalpy_kcal_per_mol": -19.3, "delta_g_kcal_per_mol": -10.4}
{"reaction": "CN(C)CS(=O)(=O)NCCO -> CN(C)CS(=O)(=O)NCC=O + hydrogen, [H][H]", "reaction_enthalpy_kcal_per_mol": 19.3, "delta_g_kcal_per_mol": 10.4}
{"reaction": "CN(C)CS(=O)(=O)NCCc1ccccc1 + chlorine, ClCl -> CN(C)CS(=O)(=O)NC(Cl)Cc1ccccc1 + hydrogen chloride, Cl", "reaction_enthalpy_kcal_per_mol": -32.0, "delta_g_kcal_per_mol": -31.3}
{"reaction": "CN(C)CS(=O)(=O)NCCl + chlorine, ClCl -> CN(C)C(Cl)S(=O)(=O)NCCl + hydrogen chloride, Cl", "reaction_enthalpy_kcal_per_mol": -26.3, "delta_g_kcal_per_mol": -26.2}
{"reaction": "CN(C)CS(=O)(=O)NCF + chlorine, ClCl -> CN(C)C(Cl)S(=O)(=O)NCF + hydrogen chloride, Cl", "reaction_enthalpy_kcal_per_mol": -25.9, "delta_g_kcal_per_mol": -25.4}